Tautomeric equilibria, computed (gas phase, 298.15 K, from a machine-learned potential, ±1.4 kJ/mol)

| tautomer A | tautomer B | ΔH (A to B) (kJ/mol) | ΔG (A to B) (kJ/mol) | B at equilibrium (%) |
| --- | --- | --- | --- | --- |
| Cc1cscc1C(N)=O | Cc1cscc1C(=N)O | 48 | 51 | <1 |
| C=CC1CNC1=O | C=CC1=C(O)NC1 | 107 | 109 | <1 |
| C=CC1CNC1=O | C=CC1CN=C1O | 65 | 67 | <1 |